Electron affinities of radicals (calculated, isolated molecules, 298.15 K, machine-learned potential, ±2 kJ/mol)

radical: anion | electron affinity (kJ/mol)
[NH]C1CCCC(C2CC2)N1: [NH-]C1CCCC(C2CC2)N1 | 97
NC1CCCC(C2CC2)[N]1: NC1CCCC(C2CC2)[N-]1 | 113
COC(CC[NH])=NCSC: COC(CC[NH-])=NCSC | 123
COC(=O)N1CCC([O])CC1: COC(=O)N1CCC([O-])CC1 | 225